**Bond strengths (computed, isolated molecules, 298.15 K, some bonds left out, ±0.02 eV)**

CN(C)NC(=O)NC1CC1

bond: radicals formed | bond dissociation enthalpy (eV)
- C-N: [CH3] + C[N]NC(=O)NC1CC1 | 2.786
- N-N: C[N]C + [NH]C(=O)NC1CC1 | 2.984
- C-N: CN(C)[NH] + O=[C]NC1CC1 | 3.311
- C-N: CN(C)N[C]=O + [NH]C1CC1 | 3.919
- C-N: CN(C)NC([NH])=O + [CH]1CC1 | 4.464
- C-H: [CH2]N(C)NC(=O)NC1CC1 + [H] | 4.124
- N-H: CN(C)[N]C(=O)NC1CC1 + [H] | 3.621
- N-H: CN(C)NC(=O)[N]C1CC1 + [H] | 4.265
- C-H: CN(C)NC(=O)N[C]1CC1 + [H] | 4.414
- C-H: CN(C)NC(=O)NC1[CH]C1 + [H] | 4.728

CN(C)NC(=O)NCC(=O)O

- C-N: [CH3] + C[N]NC(=O)NCC(=O)O | 2.866
- N-N: C[N]C + [NH]C(=O)NCC(=O)O | 3.048
- C-N: CN(C)[NH] + O=[C]NCC(=O)O | 3.387
- C-N: CN(C)N[C]=O + [NH]CC(=O)O | 4.214
- C-N: CN(C)NC([NH])=O + [CH2]C(=O)O | 3.965
- C-C: [CH2]NC(=O)NN(C)C + O=[C]O | 3.756
- C-O: CN(C)NC(=O)NC[C]=O + [OH] | 4.756
- C-H: [CH2]N(C)NC(=O)NCC(=O)O + [H] | 4.167
- N-H: CN(C)[N]C(=O)NCC(=O)O + [H] | 3.664
- N-H: CN(C)NC(=O)[N]CC(=O)O + [H] | 4.677
- C-H: CN(C)NC(=O)N[CH]C(=O)O + [H] | 3.798
- O-H: CN(C)NC(=O)NCC([O])=O + [H] | 4.784

CN(C)NC(N)=O

- C-N: [CH3] + C[N]NC(N)=O | 2.792
- N-N: C[N]C + [NH]C(N)=O | 3.026
- C-N: CN(C)[NH] + N[C]=O | 3.324
- C-N: CN(C)N[C]=O + [NH2] | 4.280
- C-H: [CH2]N(C)NC(N)=O + [H] | 4.125
- N-H: CN(C)[N]C(N)=O + [H] | 3.642
- N-H: CN(C)NC([NH])=O + [H] | 4.831

CNC(=O)NCC#N

- C-N: [CH3] + N#CCNC([NH])=O | 3.948
- C-N: C[NH] + N#CCN[C]=O | 4.156
- C-N: CN[C]=O + N#CC[NH] | 4.088
- C-N: CNC([NH])=O + [CH2]C#N | 3.474
- C-C: [CH2]NC(=O)NC + [C]#N | 4.807
- C-H: [CH2]NC(=O)NCC#N + [H] | 4.091
- N-H: C[N]C(=O)NCC#N + [H] | 4.446
- N-H: CNC(=O)[N]CC#N + [H] | 4.418
- C-H: CNC(=O)N[CH]C#N + [H] | 3.661

CNC(=O)NCC(=O)O

- C-N: [CH3] + [NH]C(=O)NCC(=O)O | 3.904
- C-N: C[NH] + O=[C]NCC(=O)O | 4.102
- C-N: CN[C]=O + [NH]CC(=O)O | 4.083
- C-N: CNC([NH])=O + [CH2]C(=O)O | 3.748
- C-C: [CH2]NC(=O)NC + O=[C]O | 3.744
- C-O: CNC(=O)NC[C]=O + [OH] | 4.765
- C-H: [CH2]NC(=O)NCC(=O)O + [H] | 4.070
- N-H: C[N]C(=O)NCC(=O)O + [H] | 4.416
- N-H: CNC(=O)[N]CC(=O)O + [H] | 4.442
- C-H: CNC(=O)N[CH]C(=O)O + [H] | 3.580

CNC(=O)NCO

- C-N: [CH3] + [NH]C(=O)NCO | 3.941
- C-N: C[NH] + O=[C]NCO | 4.178
- C-N: CN[C]=O + [NH]CO | 4.171
- C-N: CNC([NH])=O + [CH2]O | 4.064
- C-O: [CH2]NC(=O)NC + [OH] | 4.089
- C-H: [CH2]NC(=O)NCO + [H] | 4.077
- N-H: C[N]C(=O)NCO + [H] | 4.462
- N-H: CNC(=O)[N]CO + [H] | 4.505
- C-H: CNC(=O)N[CH]O + [H] | 4.131
- O-H: CNC(=O)NC[O] + [H] | 4.691

CNC(=O)NCc1ccccc1

- C-N: [CH3] + [NH]C(=O)NCc1ccccc1 | 3.871
- C-N: C[NH] + O=[C]NCc1ccccc1 | 4.072
- C-N: CN[C]=O + [NH]Cc1ccccc1 | 4.089
- C-N: CNC([NH])=O + [CH2]c1ccccc1 | 3.383
- C-C: [CH2]NC(=O)NC + [c]1ccccc1 | 4.175
- C-H: [CH2]NC(=O)NCc1ccccc1 + [H] | 4.087
- N-H: C[N]C(=O)NCc1ccccc1 + [H] | 4.390
- N-H: CNC(=O)[N]Cc1ccccc1 + [H] | 4.409
- C-H: CNC(=O)N[CH]c1ccccc1 + [H] | 3.686
- C-H: CNC(=O)NCc1[c]cccc1 + [H] | 4.868
- C-H: CNC(=O)NCc1c[c]ccc1 + [H] | 4.875
- C-H: CNC(=O)NCc1cc[c]cc1 + [H] | 4.887

CNC(=O)NF

- C-N: [CH3] + [NH]C(=O)NF | 4.205
- C-N: CN[C]=O + [NH]F | 3.505
- F-N: CNC([NH])=O + [F] | 3.060
- C-H: [CH2]NC(=O)NF + [H] | 4.104
- N-H: C[N]C(=O)NF + [H] | 4.701
- N-H: CNC(=O)[N]F + [H] | 4.036